**Computed reaction enthalpies from bond strengths (gas phase, 298.15 K, bond dissociation enthalpies in kcal/mol, ±0.6 kcal/mol)**

CSc1nccc(C2CC2)n1 + OO -> OC1CC1 + CSc1nccc(O)n1: ΔH -57.2 kcal/mol
  broken: C-C in CSc1nccc(C2CC2)n1 111.7, O-O in OO 50.1
  formed: C-O in OC1CC1 102.7, C-O in CSc1nccc(O)n1 116.3

C1=CC(Cc2ccccc2)C=CC1 + F -> FC1C=CCC=C1 + Cc1ccccc1: ΔH 10.4 kcal/mol
  broken: C-C in C1=CC(Cc2ccccc2)C=CC1 53.2, F-H in F 136.3
  formed: C-F in FC1C=CCC=C1 89.6, C-H in Cc1ccccc1 89.5